**Computed proton affinities (isolated molecules, 298.15 K, machine-learned potential, ±1.8 kJ/mol)**

COCC=NO:

ion formed: atom, proton affinity (kJ/mol)
- COCC=[NH+]O: N, 872
- C[OH+]CC=NO: O, 822

CP(C)C=NO:

- C[PH+](C)C=NO: P, 926
- CP(C)C=[NH+]O: N, 869

N#CC=NO:

- [NH+]#CC=NO: N, 762
- N#CC=[NH+]O: N, 742
- N#CC=N[OH2+]: O, 655

N#CCC=NO:

- [NH+]#CCC=NO: N, 786
- N#CCC=N[OH2+]: O, 716

NCC=NO:

- [NH3+]CC=NO: N, 907
- NCC=[NH+]O: N, 893
- NCC=N[OH2+]: O, 756

O=C(O)CC=NO:

- O=C(O)CC=[NH+]O: N, 863

OC=NO:

- OC=[NH+]O: N, 826
- OC=N[OH2+]: O, 723
- ON=C[OH2+]: O, 683

OCCC=NO:

- OCCC=[NH+]O: N, 885
- OCCC=N[OH2+]: O, 759

ON=CC1CC1:

- O[NH+]=CC1CC1: N, 877
- [OH2+]N=CC1CC1: O, 768

ON=CC1CCC1:

- O[NH+]=CC1CCC1: N, 866
- [OH2+]N=CC1CCC1: O, 770

ON=CC1CO1:

- O[NH+]=CC1CO1: N, 847
- ON=CC1C[OH+]1: O, 797

ON=CCCl:

- O[NH+]=CCCl: N, 828
- [OH2+]N=CCCl: O, 736